Bond dissociation enthalpies of O=C(NCc1ccccc1)C(CS)[N+](=O)[O-] (computed, gas phase, 298.15 K, some bonds left out, from a machine-learned potential, ±3 kJ/mol)

bond: radicals formed, bond dissociation enthalpy (kJ/mol)
C-S: [CH2]C(C(=O)NCc1ccccc1)[N+](=O)[O-] + [SH] (sulfanyl radical), 317
C-C: O=C([CH][N+](=O)[O-])NCc1ccccc1 + [CH2]S, 338
C-C: O=[C]NCc1ccccc1 + O=[N+]([O-])[CH]CS, 344
C-H: O=C(N[CH]c1ccccc1)C(CS)[N+](=O)[O-] + [H] (hydrogen atom), 347
C-N: [NH]C(=O)C(CS)[N+](=O)[O-] + [CH2]c1ccccc1 (benzyl radical), 366
S-H: O=C(NCc1ccccc1)C(C[S])[N+](=O)[O-] + [H] (hydrogen atom), 368
C-H: O=C(NCc1ccccc1)[C](CS)[N+](=O)[O-] + [H] (hydrogen atom), 383
C-H: O=C(NCc1ccccc1)C([CH]S)[N+](=O)[O-] + [H] (hydrogen atom), 398
C-C: [CH2]NC(=O)C(CS)[N+](=O)[O-] + [c]1ccccc1 (phenyl radical), 404
C-N: O=[C]C(CS)[N+](=O)[O-] + [NH]Cc1ccccc1, 425
N-H: O=C([N]Cc1ccccc1)C(CS)[N+](=O)[O-] + [H] (hydrogen atom), 461
C-H: O=C(NCc1c[c]ccc1)C(CS)[N+](=O)[O-] + [H] (hydrogen atom), 471
C-H: O=C(NCc1cc[c]cc1)C(CS)[N+](=O)[O-] + [H] (hydrogen atom), 472
C-H: O=C(NCc1[c]cccc1)C(CS)[N+](=O)[O-] + [H] (hydrogen atom), 475